**Conformers, calculated (gas phase, atoms numbered as in the SMILES, hydrogens last, ±0.4 kJ/mol)**

NC(=O)[C@@H]1C[C@H]1OC(F)(F)F:

conformer,shape,energy above the lowest (kJ/mol)
1,H12-N1-C2-O3 170°; N1-C2-C4-C5 -152°; C5-C6-O7-C8 156°; C6-O7-C8-F9 178°,0.0
2,H12-N1-C2-O3 3°; N1-C2-C4-C5 -148°; C5-C6-O7-C8 -86°; C6-O7-C8-F9 64°,2.4

CNCC[C@@H]1CCCN1:

conformer,shape,energy above the lowest (kJ/mol)
1,C1-N2-C3-C4 177°; N2-C3-C4-C5 -71°; C3-C4-C5-C6 -173°; hydrogen bond N2-H···N9 2.22 Å,0.0
2,C1-N2-C3-C4 -178°; N2-C3-C4-C5 75°; C3-C4-C5-C6 63°; hydrogen bond N2-H···N9 2.20 Å,4.2
3,C1-N2-C3-C4 70°; N2-C3-C4-C5 49°; C3-C4-C5-C6 169°,4.6
4,C1-N2-C3-C4 -178°; N2-C3-C4-C5 -60°; C3-C4-C5-C6 -61°,6.8
5,C1-N2-C3-C4 176°; N2-C3-C4-C5 -180°; C3-C4-C5-C6 -63°,7.9

CP(C)CO[SiH2]C(N)=O:

conformer,shape,energy above the lowest (kJ/mol)
1,C1-P2-C4-O5 176°; P2-C4-O5-Si6 109°; C4-O5-Si6-C7 -71°; O5-Si6-C7-N8 2°; Si6-C7-N8-H20 180°,0.0
2,C1-P2-C4-O5 51°; P2-C4-O5-Si6 -180°; C4-O5-Si6-C7 -180°; O5-Si6-C7-N8 0°; Si6-C7-N8-H20 1°,3.0
3,C1-P2-C4-O5 53°; P2-C4-O5-Si6 -163°; C4-O5-Si6-C7 79°; O5-Si6-C7-N8 8°; Si6-C7-N8-H20 174°,4.2
4,C1-P2-C4-O5 89°; P2-C4-O5-Si6 -84°; C4-O5-Si6-C7 97°; O5-Si6-C7-N8 2°; Si6-C7-N8-H20 -179°,6.3

O=S(=O)(O)Cc1ccc(C(F)(F)F)cc1:

conformer,shape,energy above the lowest (kJ/mol)
1,O1-S2-O4-H16 -20°; O1-S2-C5-C6 55°; S2-C5-C6-C7 99°; C8-C9-C10-F11 32°,0.0
2,O1-S2-O4-H16 140°; O1-S2-C5-C6 -65°; S2-C5-C6-C7 -92°; C8-C9-C10-F11 20°,3.9
3,O1-S2-O4-H16 -6°; O1-S2-C5-C6 -70°; S2-C5-C6-C7 93°; C8-C9-C10-F11 31°,4.1
4,O1-S2-O4-H16 139°; O1-S2-C5-C6 53°; S2-C5-C6-C7 -78°; C8-C9-C10-F11 -150°,4.5

CN[C@@]1(OC)C[C@@H](C(F)(F)F)CC[C@@]1(Cl)B(OC)OC(N)=O:

conformer,shape,energy above the lowest (kJ/mol)
1,C1-N2-C3-O4 -68°; N2-C3-O4-C5 -52°; C6-C7-C8-F9 61°; C13-C14-B16-O17 -15°; C14-B16-O17-C18 -172°; N2 on C3 equatorial; O4 on C3 axial; C8 on C7 equatorial; Cl15 on C14 equatorial; B16 on C14 axial,0.0
2,C1-N2-C3-O4 46°; N2-C3-O4-C5 59°; C6-C7-C8-F9 -60°; C13-C14-B16-O17 -127°; C14-B16-O17-C18 -176°; N2 on C3 equatorial; O4 on C3 axial; C8 on C7 equatorial; Cl15 on C14 equatorial; B16 on C14 axial,2.9
3,C1-N2-C3-O4 -160°; N2-C3-O4-C5 60°; C6-C7-C8-F9 -179°; C13-C14-B16-O17 44°; C14-B16-O17-C18 -169°; N2 on C3 equatorial; O4 on C3 axial; C8 on C7 equatorial; Cl15 on C14 equatorial; B16 on C14 axial,5.1
4,C1-N2-C3-O4 -142°; N2-C3-O4-C5 57°; C6-C7-C8-F9 61°; C13-C14-B16-O17 -3°; C14-B16-O17-C18 -180°; N2 on C3 equatorial; O4 on C3 axial; C8 on C7 equatorial; Cl15 on C14 equatorial; B16 on C14 axial,9.5
5,C1-N2-C3-O4 -60°; N2-C3-O4-C5 -51°; C6-C7-C8-F9 58°; C13-C14-B16-O17 18°; C14-B16-O17-C18 -173°,16.3

O=N[C@@H](CO)CC(F)(F)F:

conformer,shape,energy above the lowest (kJ/mol)
1,O1-N2-C3-C4 -108°; N2-C3-C4-O5 74°; C3-C4-O5-H14 -75°; N2-C3-C6-C7 85°; C3-C6-C7-F8 -176°,0.0
2,O1-N2-C3-C4 -122°; N2-C3-C4-O5 74°; C3-C4-O5-H14 -172°; N2-C3-C6-C7 92°; C3-C6-C7-F8 -55°,1.2
3,O1-N2-C3-C4 115°; N2-C3-C4-O5 68°; C3-C4-O5-H14 -65°; N2-C3-C6-C7 78°; C3-C6-C7-F8 179°,1.3
4,O1-N2-C3-C4 103°; N2-C3-C4-O5 -69°; C3-C4-O5-H14 69°; N2-C3-C6-C7 79°; C3-C6-C7-F8 63°,2.6
5,O1-N2-C3-C4 98°; N2-C3-C4-O5 177°; C3-C4-O5-H14 179°; N2-C3-C6-C7 78°; C3-C6-C7-F8 -58°,4.1